Enthalpies of isomers (computed, gas phase, 298.15 K)

C9H12N2 (±0.9 kJ/mol):

| isomer | ΔH relative to the lowest isomer listed (kJ/mol) |
| --- | --- |
| C=CC[C@H](C=C)N/C=C\C#N | 0.0 |
| C=CC[C@H](C=C)N/C=C/C#N | 4.6 |

C7H13NO2 (±0.8 kJ/mol):

| isomer | ΔH relative to the lowest isomer listed (kJ/mol) |
| --- | --- |
| CN(C)CO/C=C/[C@H]1CO1 | 0.0 |
| CN(C)CO/C=C\[C@H]1CO1 | 1.4 |

C17H26N4 (±1.3 kJ/mol):

| isomer | ΔH relative to the lowest isomer listed (kJ/mol) |
| --- | --- |
| CN[C@]12CC[C@H]1CC[C@@H]2Cc1cnnc2c1[C@H](N(C)C)C2 | 4.2 |
| CN[C@]12CC[C@H]1CC[C@H]2Cc1cnnc2c1[C@H](N(C)C)C2 | 0.0 |
| CN[C@]12CC[C@H]1CC[C@H]2Cc1cnnc2c1[C@@H](N(C)C)C2 | 2.1 |
| CN[C@]12CC[C@@H]1CC[C@H]2Cc1cnnc2c1[C@H](N(C)C)C2 | 99.6 |

C17H20F2N2O2S (±4 kJ/mol):

| isomer | ΔH relative to the lowest isomer listed (kJ/mol) |
| --- | --- |
| NC(=O)c1cccc(C(F)F)c1/C=N/[C@H]1CCS[C@H]2OCCC[C@H]12 | 70.8 |
| CC(=O)Nc1cc(O)cc(CCC(F)F)c1[C@H](N)Cc1cccs1 | 0.0 |